**Conformers of C#Cn1cc(CCCc2ncc(C)nn2)nn1, calculated (gas phase, atoms numbered as in the SMILES, hydrogens last, ±0.1 kcal/mol)**

conformer  shape                                                                  energy above the lowest (kcal/mol)
1          C4-C5-C6-C7 112°; C5-C6-C7-C8 -75°; C6-C7-C8-C9 64°; C7-C8-C9-N10 59°  0.00
2          C4-C5-C6-C7 32°; C5-C6-C7-C8 77°; C6-C7-C8-C9 -60°; C7-C8-C9-N10 99°   1.05
3          C4-C5-C6-C7 93°; C5-C6-C7-C8 -64°; C6-C7-C8-C9 -63°; C7-C8-C9-N10 95°  1.70
4          C4-C5-C6-C7 92°; C5-C6-C7-C8 -64°; C6-C7-C8-C9 -63°; C7-C8-C9-N10 97°  1.72